Bond strengths (calculated, isolated molecules, 298.15 K, ±2 kJ/mol)

**COC1CCCCC1O**

bond: radicals formed, bond dissociation enthalpy (kJ/mol)
C-O: [CH3] (methyl radical) + [O]C1CCCCC1O, 350.8
C-O: C[O] (methoxy radical) + OC1[CH]CCCC1, 372.4
C-O: COC1[CH]CCCC1 + [OH] (hydroxyl radical), 411.1
C-H: [CH2]OC1CCCCC1O + [H] (hydrogen atom), 400.7
C-H: CO[C]1CCCCC1O + [H] (hydrogen atom), 404.6
C-H: COC1[CH]CCCC1O + [H] (hydrogen atom), 417.0
C-H: COC1C[CH]CCC1O + [H] (hydrogen atom), 414.4
C-H: COC1CC[CH]CC1O + [H] (hydrogen atom), 414.9
C-H: COC1CCC[CH]C1O + [H] (hydrogen atom), 418.8
C-H: COC1CCCC[C]1O + [H] (hydrogen atom), 394.2
O-H: COC1CCCCC1[O] + [H] (hydrogen atom), 444.2

**CSC1CCCCC1C**

C-S: [CH3] (methyl radical) + CC1CCCCC1[S], 304.7
C-S: C[S] + CC1[CH]CCCC1, 301.4
C-C: CSC1[CH]CCCC1 + [CH3] (methyl radical), 369.2
C-H: [CH2]SC1CCCCC1C + [H] (hydrogen atom), 389.3
C-H: CS[C]1CCCCC1C + [H] (hydrogen atom), 388.4
C-H: CSC1[CH]CCCC1C + [H] (hydrogen atom), 413.4
C-H: CSC1C[CH]CCC1C + [H] (hydrogen atom), 414.2
C-H: CSC1CC[CH]CC1C + [H] (hydrogen atom), 414.6
C-H: CSC1CCC[CH]C1C + [H] (hydrogen atom), 414.3
C-H: CSC1CCCC[C]1C + [H] (hydrogen atom), 400.8
C-H: [CH2]C1CCCCC1SC + [H] (hydrogen atom), 424.9

**CSC1CCCCC1N**

C-S: [CH3] (methyl radical) + NC1CCCCC1[S], 305.2
C-S: C[S] + NC1[CH]CCCC1, 308.8
C-N: CSC1[CH]CCCC1 + [NH2] (amino radical), 363.6
C-H: [CH2]SC1CCCCC1N + [H] (hydrogen atom), 390.2
C-H: CS[C]1CCCCC1N + [H] (hydrogen atom), 392.4
C-H: CSC1[CH]CCCC1N + [H] (hydrogen atom), 413.6
C-H: CSC1C[CH]CCC1N + [H] (hydrogen atom), 415.1
C-H: CSC1CC[CH]CC1N + [H] (hydrogen atom), 414.8
C-H: CSC1CCC[CH]C1N + [H] (hydrogen atom), 416.5
C-H: CSC1CCCC[C]1N + [H] (hydrogen atom), 375.9
N-H: CSC1CCCCC1[NH] + [H] (hydrogen atom), 420.6

**CSC1CCCCC1O**

C-S: [CH3] (methyl radical) + OC1CCCCC1[S], 307.5
C-S: C[S] + OC1[CH]CCCC1, 314.2
C-O: CSC1[CH]CCCC1 + [OH] (hydroxyl radical), 408.1
C-H: [CH2]SC1CCCCC1O + [H] (hydrogen atom), 393.2
C-H: CS[C]1CCCCC1O + [H] (hydrogen atom), 394.9
C-H: CSC1[CH]CCCC1O + [H] (hydrogen atom), 416.1
C-H: CSC1C[CH]CCC1O + [H] (hydrogen atom), 414.5
C-H: CSC1CC[CH]CC1O + [H] (hydrogen atom), 417.0
C-H: CSC1CCC[CH]C1O + [H] (hydrogen atom), 419.2
C-H: CSC1CCCC[C]1O + [H] (hydrogen atom), 387.6
O-H: CSC1CCCCC1[O] + [H] (hydrogen atom), 447.2